# Calculated bonds broken and formed (isolated molecules, 298.15 K, bond dissociation enthalpies in kcal/mol, ±0.5 kcal/mol)

C=CCc1nnon1 + OO (hydrogen peroxide) -> C=CO (vinyl alcohol) + OCc1nnon1: ΔH -51.3 kcal/mol
  broken: C-C in C=CCc1nnon1 91.2, O-O in OO (hydrogen peroxide) 50.1
  formed: C-O in C=CO (vinyl alcohol) 109.7, C-O in OCc1nnon1 82.9